# Reaction thermochemistry (computed, gas phase, 298.15 K, machine-learned potential, ±0.8 kcal/mol)

reaction: type; ΔH (kcal/mol)
CC(C)CNc1cccc(N(C)C)c1 + C -> CC(C)C + CNc1cccc(N(C)C)c1: exchange of groups with methane; 4.5
CC(C)CNc1cccc(N(C)C)c1 + ClCl -> CC(C)CNc1cc(N(C)C)ccc1Cl + Cl: chlorination of the aromatic ring; -30.9
CC(C)CNc1cccc(N(C)C)c1 + O[N+](=O)[O-] -> CC(C)CNc1cc(N(C)C)ccc1[N+](=O)[O-] + O: nitration of the aromatic ring with nitric acid; -36.3
CC(C)CNc1cccc(N(C)C)c1 + ClCl -> CN(C)c1cccc(NCC(C)(C)Cl)c1 + Cl: chlorination of a saturated carbon; -33.9
CC(C)CNc1cccc(S)c1 + ClCl -> CC(C)CNc1ccc(Cl)c(S)c1 + Cl: chlorination of the aromatic ring; -29.3
CC(C)CNc1cccc(S)c1 + ClCl -> CC(CCl)CNc1cccc(S)c1 + Cl: chlorination of a saturated carbon; -28.2
CC(C)CNc1cccc(S)c1 + ClCl -> CC(C)C(Cl)Nc1cccc(S)c1 + Cl: chlorination of a saturated carbon; -33.7
CC(C)CNc1cccc(S)c1 + C -> CC(C)C + CNc1cccc(S)c1: exchange of groups with methane; 4.5